## Computed enthalpies of isomers (isolated molecules, 298.15 K)

### C16H26OS2 (±1.2 kJ/mol)

isomer: enthalpy above the lowest of these (kJ/mol)
C1CCC(O[C@@]2(CC[C@@H]3CC[C@H]4CS[C@@H]34)CCS2)C1: 0
C1CCC(O[C@@]2(CC[C@@H]3CC[C@@H]4CS[C@@H]34)CCS2)C1: 72

### C6H11FN2O (±1.9 kJ/mol)

NCN1CC[C@@H](F)CC1=O: 0
C=C(C)CNC(=O)[C@@H](N)F: 44
N[C@@H](C(=O)NCF)C1CC1: 85
CN(C)[C@@H]1NC(=O)[C@H]1CF: 120
CN(C)[C@@H]1C(=O)N[C@H]1CF: 134
NC[C@@H]1CCN(F)C(=O)C1: 209

### C7H8N2O (±0.8 kJ/mol)

N#CC/C=C(\O)CCC#N: 0
N#CC/C=C(/O)CCC#N: 6

### C8H20O3Si (±2 kJ/mol)

CO[C@@](O)(CCO)C[Si](C)(C)C: 0
COC(CO)(C[Si](C)(C)C)OC: 51
COC(C[Si](C)(C)C)(OC)OC: 54
COC(CCO)(OC)[Si](C)(C)C: 85
COCC(OC)(OC)[Si](C)(C)C: 132